Conformers of C=C[C@@H](O/C=C/Oc1ccccc1)C(=O)O, computed (isolated molecules, atoms numbered as in the SMILES, hydrogens last, machine-learned potential, ±0.1 kcal/mol):

conformer,shape,energy above the lowest (kcal/mol)
1,C1-C2-C3-O4 -2°; C2-C3-O4-C5 -169°; C3-O4-C5-C6 0°; C5-C6-O7-C8 125°; C6-O7-C8-C9 -21°,0.00
2,C1-C2-C3-O4 -2°; C2-C3-O4-C5 -86°; C3-O4-C5-C6 145°; C5-C6-O7-C8 135°; C6-O7-C8-C9 159°,1.19
3,C1-C2-C3-O4 132°; C2-C3-O4-C5 -172°; C3-O4-C5-C6 0°; C5-C6-O7-C8 -11°; C6-O7-C8-C9 107°,2.90
4,C1-C2-C3-O4 -2°; C2-C3-O4-C5 -173°; C3-O4-C5-C6 -154°; C5-C6-O7-C8 -30°; C6-O7-C8-C9 135°,2.99
5,C1-C2-C3-O4 -1°; C2-C3-O4-C5 -168°; C3-O4-C5-C6 0°; C5-C6-O7-C8 6°; C6-O7-C8-C9 -99°,2.99